Proton affinities (computed, isolated molecules, 298.15 K, ±2 kJ/mol)

C=CC(C)CC(N)=O

ion formed: atom, proton affinity (kJ/mol)
C=CC(C)CC(N)=[OH+]: O, 908

C=CC(C)CCN

C=CC(C)CC[NH3+]: N, 938

C=CC(C)COC(C)=O

C=CC(C)COC(C)=[OH+]: O, 845
C=CC(C)C[OH+]C(C)=O: O, 780

C=CC(C)CS(C)(=O)=O

C=CC(C)CS(C)(=O)=[OH+]: O, 833